Interaction energies (computed, gas phase, molecules kept rigid in the shapes that they have in contact, zero with the same shapes far apart, ±0.1 kcal/mol)

C#CC/C=C/Cl and CC(C)=O, C···C

distance (Å)  interaction energy (kcal/mol)
2.87          -2.7
3.07          -5.1
3.27          -5.7
3.47          -5.4
3.67          -4.8
3.97          -3.7
4.27          -2.8
4.77          -1.8
5.27          -1.1
6.27          -0.6
7.27          -0.3
9.27          -0.1

O=[N+]([O-])/C=C/S and C=O, H···O

distance (Å)  interaction energy (kcal/mol)
1.78          -2.5
1.98          -5.4
2.18          -6.0
2.38          -5.7
2.58          -5.0
2.88          -4.0
3.18          -3.1
3.68          -2.1
4.18          -1.4
5.18          -0.8
6.18          -0.5
8.18          -0.2

C=COCF and NC=O, C···O

distance (Å)  interaction energy (kcal/mol)
2.87          -2.4
3.07          -4.9
3.27          -5.5
3.47          -5.2
3.67          -4.5
3.97          -3.5
4.27          -2.6
4.77          -1.6
5.27          -1.0
6.27          -0.4
7.27          -0.2
9.27          -0.1

CC[C@@H](O)Br and CN(C)C, Br···H

distance (Å)  interaction energy (kcal/mol)
2.72          -2.4
2.92          -3.7
3.12          -4.0
3.32          -3.8
3.52          -3.4
3.82          -2.7
4.12          -2.0
4.62          -1.2
5.12          -0.8
6.12          -0.3
7.12          -0.2
9.12          0.0

O=c1cccc[nH]1 and ClCl, O···Cl

distance (Å)  interaction energy (kcal/mol)
2.16          -2.2
2.36          -5.5
2.56          -6.2
2.76          -5.8
2.96          -5.0
3.26          -3.7
3.56          -2.6
4.06          -1.4
4.56          -0.8
5.56          -0.2
6.56          -0.1
8.56          0.0

NC1=CC1 and Oc1ccccc1, C···H

distance (Å)  interaction energy (kcal/mol)
1.88          -3.4
2.08          -6.6
2.28          -7.3
2.48          -6.9
2.68          -6.1
2.98          -4.7
3.28          -3.4
3.78          -2.0
4.28          -1.2
5.28          -0.4
6.28          -0.2
8.28          0.0